# Computed heats of reaction (isolated molecules, 298.15 K, ±0.8 kcal/mol)

reaction                                                                                              type                                             ΔH (kcal/mol)  ΔG (kcal/mol)  log10 K
CN1CCC(S)CC1 + chlorine (ClCl) = CN1CCC(S)CC1Cl + hydrogen chloride (Cl)                              chlorination of a saturated carbon               -36.4          -35.9          26.3
CN1CCC(c2ccccc2)CC1 + nitric acid (O[N+](=O)[O-]) = CN1CCC(c2ccc([N+](=O)[O-])cc2)CC1 + water (O)     nitration of the aromatic ring with nitric acid  -31.2          -29.8          21.8
COC(=O)C1CCN(Br)CC1 + methane (C) = CC1CCN(Br)CC1 + methyl formate (COC=O)                            exchange of groups with methane                  8.2            6.2            -4.6
COC(=O)C1CCN(C(=O)OC)CC1 + methane (C) = COC(=O)N1CCC(C)CC1 + methyl formate (COC=O)                  exchange of groups with methane                  8.3            6.2            -4.6
COC(=O)C1CCN(C(C)=O)CC1 + water (O) = CC(=O)N1CCC(C(=O)O)CC1 + methanol (CO)                          hydrolysis of the C(=O)-O bond                   5.0            3.8            -2.8
COC(=O)C1CCN(C(C)C)CC1 + methane (C) = CC1CCN(C(C)C)CC1 + methyl formate (COC=O)                      exchange of groups with methane                  8.7            6.6            -4.9
COC(=O)C1CCN(C(F)(F)F)CC1 + chlorine (ClCl) = COC(=O)C1(Cl)CCN(C(F)(F)F)CC1 + hydrogen chloride (Cl)  chlorination of a saturated carbon               -28.7          -27.8          20.4
COC(=O)C1CCN(C(N)=O)CC1 + chlorine (ClCl) = NC(=O)N1CCC(C(=O)OCCl)CC1 + hydrogen chloride (Cl)        chlorination of a saturated carbon               -28.4          -27.8          20.4